Bonds broken and formed (calculated, isolated molecules, 298.15 K, bond dissociation enthalpies in kJ/mol, ±2 kJ/mol)

CC(C)c1ccc(Cc2ccccc2)o1 + hydrogen chloride, Cl → CC(C)c1ccc(Cl)o1 + toluene, Cc1ccccc1; broken C-C in CC(C)c1ccc(Cc2ccccc2)o1 417.5, Cl-H in hydrogen chloride, Cl 431.1; formed C-Cl in CC(C)c1ccc(Cl)o1 422.3, C-H in toluene, Cc1ccccc1 374.7; ΔH 848.6 - 797.0 = 51.6 kJ/mol

CC(C)(C)C1CCN1 + hydrogen chloride, Cl → CC(C)(Cl)C1CCN1 + methane, C; broken C-C in CC(C)(C)C1CCN1 364.2, Cl-H in hydrogen chloride, Cl 431.1; formed C-Cl in CC(C)(Cl)C1CCN1 356.5, C-H in methane, C 438.0; ΔH 795.3 - 794.5 = 0.8 kJ/mol